**Calculated geometry (isolated molecules, Å, at the energy minimum)**

36
C14H19NOS
H 0.628 0.012 0.538
H 6.376 -0.083 2.165
H -4.269 0.608 -1.926
H -3.681 -2.313 -2.594
H -4.404 -0.115 -3.521
C 5.305 -0.215 2.238
H -1.970 -0.586 -3.539
C -3.856 -0.162 -2.579
C -1.524 0.158 -1.590
C 2.545 -0.545 2.408
H -1.587 2.748 0.508
H -2.302 1.132 -3.318
S -1.572 -1.441 -0.730
H 0.696 1.735 -1.246
C 3.400 -1.294 3.217
C -4.061 -1.529 -1.935
H -0.473 0.262 -1.876
H 5.428 -1.721 3.771
H 1.479 -0.691 2.483
O 2.348 1.158 0.679
C -2.387 0.149 -2.848
C 3.087 0.373 1.514
H 2.974 -2.008 3.908
H 4.865 1.254 0.723
C 0.349 2.004 -0.250
H 0.598 1.281 1.770
C 4.775 -1.136 3.141
H -3.743 -0.872 0.100
C 0.939 1.036 0.760
C -3.366 -1.629 -0.587
H -5.129 -1.709 -1.794
H 0.717 3.005 -0.031
H -3.512 -2.608 -0.133
C -1.155 1.999 -0.153
N -1.989 1.207 -0.700
C 4.471 0.536 1.429

Structure: C(/CCOc1ccccc1)=N/[C@@H]1CCCCS1

34
C15H16N2O
C -0.301 0.314 -1.207
H -0.274 0.217 -2.296
C 2.507 -1.197 -0.730
H -6.112 2.280 -0.173
H -5.651 2.076 1.409
C 0.684 1.362 -0.771
H -0.008 -0.646 -0.784
O 0.330 2.653 -1.068
C 3.513 -1.607 1.814
N 4.068 -3.904 1.250
H -2.452 0.998 -2.760
H -3.555 1.072 2.047
C -2.041 0.706 0.577
C -3.313 1.061 0.992
C -2.686 1.017 -1.703
H 3.904 -1.760 2.812
H 3.109 -3.215 -1.133
C 2.425 -0.154 0.196
H -4.717 1.633 -2.035
C 3.061 -2.425 -0.394
C -1.704 0.673 -0.779
N -5.593 1.710 0.474
C 3.568 -2.649 0.886
C -4.296 1.406 0.057
H 4.727 -3.875 2.010
H 2.152 -1.038 -1.740
H -1.289 0.454 1.314
C -3.968 1.377 -1.297
H 2.926 0.409 2.205
C 2.958 -0.384 1.469
H -0.625 2.679 -1.192
H 4.433 -4.438 0.479
H 2.380 2.039 0.196
C 1.840 1.156 -0.126

Structure: Nc1ccc(/C=C(/O)Cc2ccc(N)cc2)cc1

24
C11H10ClNO
H 3.272 2.162 -1.285
H 0.972 -1.490 0.282
C 0.483 3.567 0.034
Cl 2.695 4.893 -0.771
H -3.165 -2.042 0.494
C -0.648 -3.657 0.663
N -0.010 -1.284 0.278
H -1.571 -4.239 0.676
C -0.565 -0.037 0.133
H -0.149 -3.802 1.621
H -0.125 -4.024 -1.171
C -0.261 2.417 0.247
H -2.660 0.594 0.102
C 2.284 2.226 -0.852
C 1.757 3.462 -0.512
H -1.242 2.493 0.696
H 0.089 4.537 0.298
C -2.200 -1.574 0.401
C -1.935 -0.193 0.211
C 0.243 1.156 -0.090
C 1.524 1.082 -0.645
H 1.930 0.127 -0.950
C -0.989 -2.226 0.446
O 0.272 -4.151 -0.306

Structure: OCc1ccc(-c2ccc(Cl)cc2)[nH]1

29
C12H12O5
H 1.348 -4.765 1.926
H 1.521 2.914 0.749
C 0.961 -0.402 0.358
C -0.259 1.559 -0.635
C -4.292 2.308 -1.842
O 1.299 -3.097 0.692
O -3.184 1.310 0.027
C -3.184 1.562 -1.152
C -2.036 1.135 -2.055
H -1.726 1.977 -2.673
H 0.291 -1.079 -0.148
H 0.662 -4.963 0.288
H -5.175 2.322 -1.211
C 2.841 -0.020 1.827
O 3.046 -2.826 2.073
C 0.811 0.975 0.212
H -3.959 3.331 -2.019
O -0.487 2.738 -0.732
H -2.375 0.325 -2.698
H 3.623 -0.433 2.447
C 1.668 1.851 0.875
H -4.524 1.864 -2.810
C 2.184 -2.355 1.374
H 3.350 2.031 2.192
C 2.684 1.353 1.679
O -0.946 0.619 -1.315
C 1.451 -4.508 0.875
H 2.428 -4.831 0.525
C 1.978 -0.896 1.170

Structure: COC(=O)c1cccc(C(=O)OCC(C)=O)c1

16
C6H6N2O2
C -0.072 -2.237 -1.070
C -1.675 2.131 -1.143
H 1.681 1.068 2.657
H -1.539 -0.976 -0.279
N 0.366 -0.298 0.278
C -0.564 -1.373 0.012
H -0.677 -1.952 0.924
H -2.560 2.700 -1.287
C -0.662 1.501 -0.980
N 0.315 -2.885 -1.944
C 0.731 -0.094 1.575
O 0.462 -0.831 2.494
H 0.807 0.178 -1.691
O 1.459 1.033 1.721
H 1.381 1.336 -0.499
C 0.547 0.698 -0.768

Structure: C#CCN(CC#N)C(=O)O